Conformers, computed (gas phase, atoms numbered as in the SMILES, hydrogens last, from a machine-learned potential, ±0.1 kcal/mol)

**CC(=O)[C@H]1CCC[C@H]1C(=O)N[C@@H]1CCCC[C@H]2CCOC[C@H]21**

| conformer | shape | ΔE (kcal/mol) |
| --- | --- | --- |
| 1 | C1-C2-C4-C5 159°; C7-C8-C9-O10 -73°; C8-C9-N11-C12 -179°; C9-N11-C12-C13 -77°; C16 on C17 axial; C12 on C22 equatorial; hydrogen bond N11-H···O3 2.04 Å | 0.00 |
| 2 | C1-C2-C4-C5 -166°; C7-C8-C9-O10 88°; C8-C9-N11-C12 175°; C9-N11-C12-C13 -79°; C16 on C17 axial; C12 on C22 equatorial | 0.72 |
| 3 | C1-C2-C4-C5 164°; C7-C8-C9-O10 -148°; C8-C9-N11-C12 170°; C9-N11-C12-C13 -106°; C16 on C17 axial; C12 on C22 equatorial | 1.09 |
| 4 | C1-C2-C4-C5 164°; C7-C8-C9-O10 21°; C8-C9-N11-C12 179°; C9-N11-C12-C13 -127°; C16 on C17 axial; C12 on C22 equatorial | 2.13 |
| 5 | C1-C2-C4-C5 -165°; C7-C8-C9-O10 99°; C8-C9-N11-C12 174°; C9-N11-C12-C13 -76°; C16 on C17 equatorial; C12 on C22 axial | 3.37 |

**CC(=O)[C@H]1CCC[C@H]1C(=O)N[C@@H]1CCCC[C@@H]2CCOC[C@@H]21**

| conformer | shape | ΔE (kcal/mol) |
| --- | --- | --- |
| 1 | C1-C2-C4-C5 94°; C7-C8-C9-O10 -142°; C8-C9-N11-C12 171°; C9-N11-C12-C13 -78°; C16 on C17 axial; C12 on C22 equatorial; hydrogen bond N11-H···O3 2.11 Å | 0.00 |
| 2 | C1-C2-C4-C5 64°; C7-C8-C9-O10 -14°; C8-C9-N11-C12 -158°; C9-N11-C12-C13 -73°; C16 on C17 equatorial; C12 on C22 axial | 0.19 |
| 3 | C1-C2-C4-C5 166°; C7-C8-C9-O10 26°; C8-C9-N11-C12 -176°; C9-N11-C12-C13 -87°; C16 on C17 axial; C12 on C22 equatorial | 1.50 |
| 4 | C1-C2-C4-C5 -41°; C7-C8-C9-O10 -49°; C8-C9-N11-C12 173°; C9-N11-C12-C13 -125°; C16 on C17 equatorial; C12 on C22 axial; hydrogen bond N11-H···O3 2.14 Å | 1.99 |
| 5 | C1-C2-C4-C5 103°; C7-C8-C9-O10 152°; C8-C9-N11-C12 180°; C9-N11-C12-C13 -154° | 2.73 |

**CC(=O)[C@H]1CCC[C@H]1[C@@H](N)CN**

| conformer | shape | ΔE (kcal/mol) |
| --- | --- | --- |
| 1 | C1-C2-C4-C5 133°; C7-C8-C9-N10 70°; C8-C9-N10-H25 -66°; C8-C9-C11-N12 175°; C9-C11-N12-H29 167° | 0.00 |
| 2 | C1-C2-C4-C5 -31°; C7-C8-C9-N10 -180°; C8-C9-N10-H25 178°; C8-C9-C11-N12 -60°; C9-C11-N12-H29 -44°; hydrogen bond N10-H···O3 2.27 Å | 0.39 |
| 3 | C1-C2-C4-C5 -35°; C7-C8-C9-N10 178°; C8-C9-N10-H25 -68°; C8-C9-C11-N12 172°; C9-C11-N12-H29 170°; hydrogen bond N10-H···O3 2.28 Å | 0.56 |
| 4 | C1-C2-C4-C5 129°; C7-C8-C9-N10 73°; C8-C9-N10-H25 -166°; C8-C9-C11-N12 -177°; C9-C11-N12-H29 82° | 0.76 |
| 5 | C1-C2-C4-C5 116°; C7-C8-C9-N10 81°; C8-C9-N10-H25 -166°; C8-C9-C11-N12 -64°; C9-C11-N12-H29 -58° | 1.11 |

**CC(=O)[C@H]1CCC[C@@H]1[C@H](N)CN**

| conformer | shape | ΔE (kcal/mol) |
| --- | --- | --- |
| 1 | C1-C2-C4-C5 92°; C7-C8-C9-N10 -172°; C8-C9-N10-H25 -55°; C8-C9-C11-N12 -179°; C9-C11-N12-H29 75° | 0.00 |
| 2 | C1-C2-C4-C5 77°; C7-C8-C9-N10 -65°; C8-C9-N10-H25 -177°; C8-C9-C11-N12 -63°; C9-C11-N12-H29 79°; hydrogen bond N12-H···O3 2.20 Å | 0.81 |
| 3 | C1-C2-C4-C5 77°; C7-C8-C9-N10 -63°; C8-C9-N10-H25 -173°; C8-C9-C11-N12 -62°; C9-C11-N12-H29 -54°; hydrogen bond N12-H···O3 2.25 Å | 1.04 |
| 4 | C1-C2-C4-C5 -68°; C7-C8-C9-N10 -178°; C8-C9-N10-H25 -166°; C8-C9-C11-N12 -180°; C9-C11-N12-H29 74° | 1.14 |
| 5 | C1-C2-C4-C5 55°; C7-C8-C9-N10 -58°; C8-C9-N10-H25 -80°; C8-C9-C11-N12 -62°; C9-C11-N12-H29 79°; hydrogen bond N12-H···O3 2.18 Å | 1.63 |

**CC(=O)[C@H]1CCC[C@@H]1[C@@H](N)CN**

| conformer | shape | ΔE (kcal/mol) |
| --- | --- | --- |
| 1 | C1-C2-C4-C5 77°; C7-C8-C9-N10 56°; C8-C9-N10-H25 73°; C8-C9-C11-N12 -65°; C9-C11-N12-H29 -160°; hydrogen bond N12-H···O3 2.21 Å | 0.00 |
| 2 | C1-C2-C4-C5 -64°; C7-C8-C9-N10 64°; C8-C9-N10-H25 -172°; C8-C9-C11-N12 -55°; C9-C11-N12-H29 -61° | 0.67 |
| 3 | C1-C2-C4-C5 99°; C7-C8-C9-N10 -177°; C8-C9-N10-H25 -65°; C8-C9-C11-N12 177°; C9-C11-N12-H29 170° | 1.15 |
| 4 | C1-C2-C4-C5 71°; C7-C8-C9-N10 -60°; C8-C9-N10-H25 -179°; C8-C9-C11-N12 173°; C9-C11-N12-H29 170° | 1.53 |
| 5 | C1-C2-C4-C5 82°; C7-C8-C9-N10 57°; C8-C9-N10-H25 177°; C8-C9-C11-N12 74°; C9-C11-N12-H29 75° | 2.22 |

**CC(=O)[C@H]1CCC[C@H]1N[C@H]1NCCC[C@H]2NCN[C@H]2O1**

| conformer | shape | ΔE (kcal/mol) |
| --- | --- | --- |
| 1 | C1-C2-C4-C5 96°; C7-C8-N9-C10 174°; C8-N9-C10-N11 155°; hydrogen bond N9-H···N18 2.14 Å; hydrogen bond N16-H···N11 2.25 Å; hydrogen bond N18-H···O3 2.28 Å | 0.00 |
| 2 | C1-C2-C4-C5 92°; C7-C8-N9-C10 -172°; C8-N9-C10-N11 174°; hydrogen bond N9-H···O3 2.26 Å | 2.02 |
| 3 | C1-C2-C4-C5 148°; C7-C8-N9-C10 -61°; C8-N9-C10-N11 177°; hydrogen bond N9-H···N18 2.18 Å; hydrogen bond N16-H···N11 2.21 Å | 2.77 |
| 4 | C1-C2-C4-C5 -42°; C7-C8-N9-C10 180°; C8-N9-C10-N11 74° | 5.00 |